## Deprotonation enthalpies (calculated, isolated molecules, 298.15 K, ±0.02 eV)

### C=CCNC=C

| ion formed | atom | deprotonation enthalpy (eV) |
| --- | --- | --- |
| C=CC[N-]C=C | N | 15.939 |

### CCCC(N)(N)C#N

| ion formed | atom | deprotonation enthalpy (eV) |
| --- | --- | --- |
| CCCC([NH-])(N)C#N | N | 16.091 |

### C#CCc1cc([Si](C)(C)C)[nH]n1

| ion formed | atom | deprotonation enthalpy (eV) |
| --- | --- | --- |
| C#CCc1cc([Si](C)(C)C)[n-]n1 | N | 15.104 |
| [C-]#CCc1cc([Si](C)(C)C)[nH]n1 | C | 16.393 |

### CC(=O)Oc1cccnc1S(C)(=O)=O

| ion formed | atom | deprotonation enthalpy (eV) |
| --- | --- | --- |
| [CH2-]C(=O)Oc1cccnc1S(C)(=O)=O | C | 15.239 |
| [CH2-]S(=O)(=O)c1ncccc1OC(C)=O | C | 15.651 |